Conformers (calculated, gas phase, atoms numbered as in the SMILES, hydrogens last, ±0.4 kJ/mol)

O=Cc1ccccc1[C@@H](O)c1ccc[nH]1

| conformer | shape | ΔE (kJ/mol) |
| --- | --- | --- |
| 1 | O1-C2-C3-C4 -164°; C7-C8-C9-O10 121°; C8-C9-O10-H22 64°; C8-C9-C11-C12 25°; hydrogen bond O10-H···O1 1.81 Å | 0.00 |
| 2 | O1-C2-C3-C4 167°; C7-C8-C9-O10 -110°; C8-C9-O10-H22 -75°; C8-C9-C11-C12 78°; hydrogen bond O10-H···O1 1.92 Å | 0.22 |
| 3 | O1-C2-C3-C4 -170°; C7-C8-C9-O10 -28°; C8-C9-O10-H22 161°; C8-C9-C11-C12 -88°; hydrogen bond N15-H···O1 2.05 Å | 4.27 |
| 4 | O1-C2-C3-C4 171°; C7-C8-C9-O10 133°; C8-C9-O10-H22 71°; C8-C9-C11-C12 105°; hydrogen bond O10-H···O1 1.89 Å; hydrogen bond N15-H···O1 2.04 Å | 8.10 |
| 5 | O1-C2-C3-C4 -165°; C7-C8-C9-O10 -32°; C8-C9-O10-H22 -61°; C8-C9-C11-C12 -94°; hydrogen bond N15-H···O1 2.08 Å | 12.08 |

COc1cccc(NC(=O)CSC)c1

| conformer | shape | ΔE (kJ/mol) |
| --- | --- | --- |
| 1 | C1-O2-C3-C4 180°; C6-C7-N8-C9 178°; C7-N8-C9-O10 1°; N8-C9-C11-S12 28°; C9-C11-S12-C13 67° | 0.00 |
| 2 | C1-O2-C3-C4 -1°; C6-C7-N8-C9 2°; C7-N8-C9-O10 0°; N8-C9-C11-S12 -27°; C9-C11-S12-C13 -67° | 3.80 |
| 3 | C1-O2-C3-C4 0°; C6-C7-N8-C9 178°; C7-N8-C9-O10 0°; N8-C9-C11-S12 29°; C9-C11-S12-C13 67° | 3.84 |